Calculated bond dissociation enthalpies of NCc1cnccc1CCC1SCOC2CSCCC21 (gas phase, 298.15 K, machine-learned potential, ±3 kJ/mol)

bond  radicals formed                        bond dissociation enthalpy (kJ/mol)
C-N   [NH2] + [CH2]c1cnccc1CCC1SCOC2CSCCC21  304.8
C-C   [CH2]N + [c]1cnccc1CCC1SCOC2CSCCC21    394.8
C-C   NCc1[c]ccnc1 + [CH2]CC1SCOC2CSCCC21    441.4
C-C   [CH2]c1ccncc1CN + [CH2]C1SCOC2CSCCC21  328.7
C-C   [CH2]Cc1ccncc1CN + [CH]1SCOC2CSCCC12   354.0
N-H   [NH]Cc1cnccc1CCC1SCOC2CSCCC21 + [H]    425.3
C-H   N[CH]c1cnccc1CCC1SCOC2CSCCC21 + [H]    342.1
C-H   NCc1[c]nccc1CCC1SCOC2CSCCC21 + [H]     450.1
C-H   NCc1cn[c]cc1CCC1SCOC2CSCCC21 + [H]     445.6
C-H   NCc1cnc[c]c1CCC1SCOC2CSCCC21 + [H]     466.5
C-H   NCc1cnccc1[CH]CC1SCOC2CSCCC21 + [H]    361.0
C-H   NCc1cnccc1C[CH]C1SCOC2CSCCC21 + [H]    412.9
C-H   NCc1cnccc1CC[C]1SCOC2CSCCC12 + [H]     375.7
C-H   NCc1cnccc1CCC1S[CH]OC2CSCCC21 + [H]    381.2
C-H   NCc1cnccc1CCC1SCO[C]2CSCCC21 + [H]     392.9
C-H   NCc1cnccc1CCC1SCOC2[CH]SCCC21 + [H]    389.0
C-H   NCc1cnccc1CCC1SCOC2CS[CH]CC21 + [H]    389.5
C-H   NCc1cnccc1CCC1SCOC2CSC[CH]C21 + [H]    393.5
C-H   NCc1cnccc1CCC1SCOC2CSCC[C]21 + [H]     410.1